Bonds broken and formed (calculated, gas phase, 298.15 K, bond dissociation enthalpies in kJ/mol, from a machine-learned potential, ±1.8 kJ/mol)

CCNC(N)=S + O -> CC(O)NC(N)=S + [H][H]: ΔH 46 kJ/mol
  broken: C-H in CCNC(N)=S 382, O-H in O 496
  formed: C-O in CC(O)NC(N)=S 397, H-H in [H][H] 435